Reaction enthalpies from bond strengths, computed (isolated molecules, 298.15 K, bond dissociation enthalpies in kcal/mol, ±0.6 kcal/mol)

COC(=O)CN(C)C(=O)CC(N)=O + N (ammonia) → NC(=O)CC(N)=O + CNCC(=O)OC: ΔH 5.2 kcal/mol
  broken: C-N in COC(=O)CN(C)C(=O)CC(N)=O 96.7, N-H in N (ammonia) 107.2
  formed: C-N in NC(=O)CC(N)=O 101.3, N-H in CNCC(=O)OC 97.4

COC(=O)CN(C)C(=O)CC=O + O (water) → COC(=O)CO + CNC(=O)CC=O: ΔH 4.7 kcal/mol
  broken: C-N in COC(=O)CN(C)C(=O)CC=O 86.8, O-H in O (water) 118.6
  formed: C-O in COC(=O)CO 90.9, N-H in CNC(=O)CC=O 109.8